Calculated bonds broken and formed (isolated molecules, 298.15 K, bond dissociation enthalpies in kcal/mol, from a machine-learned potential, ±0.5 kcal/mol):

Nc1cnc(C=O)cn1 + BrBr -> Nc1cnc(Br)cn1 + O=CBr: ΔH -3.6 kcal/mol
  broken: C-C in Nc1cnc(C=O)cn1 96.5, Br-Br in BrBr 46.0
  formed: C-Br in Nc1cnc(Br)cn1 78.4, C-Br in O=CBr 67.7

Nc1cnc(F)cn1 + F -> NF + Fc1cnccn1: ΔH 62.5 kcal/mol
  broken: N-C in Nc1cnc(F)cn1 105.7, F-H in F 136.3
  formed: N-F in NF 69.7, C-H in Fc1cnccn1 109.8